Isomers, computed (isolated molecules, 298.15 K)

**C18H31NOSi (±0.9 kcal/mol)**

isomer: relative enthalpy (kcal/mol)
CC[Si](C)(C)C1([C@H](O)c2cccc(CN)c2)CCCCC1: 0.0
CC(C)CN(c1ccccc1[Si](C)(C)C)[C@H]1CCCOC1: 9.2
COCCc1c2c(cc(C(C)(C)C)c1[Si](C)(C)C)NCC2: 18.0

**C13H20N4O3 (±0.3 kcal/mol)**

CC(C)(C)[C@H]1CO[C@H]2O[C@@H](C(=O)Nc3nc[nH]n3)[C@H]2C1: 0.0
CC(C)(C)[C@H]1CO[C@H]2O[C@H](C(=O)Nc3nc[nH]n3)[C@H]2C1: 0.4
CC(C)(C)[C@H]1CO[C@@H]2O[C@H](C(=O)Nc3nc[nH]n3)[C@H]2C1: 16.2
CC(C)(C)[C@H]1CO[C@H]2O[C@@H](C(=O)Nc3nc[nH]n3)[C@@H]2C1: 18.3

**C10H10O4 (±0.6 kcal/mol)**

O=C(/C=C/C(O)O)Oc1ccccc1: 0.0
O=C[C@H](/C=C/c1ccco1)CC(=O)O: 7.8
C=C[C@H](O/C=C/C(=O)O)c1ccco1: 27.7
CC#CCOC(=O)OCc1ccco1: 41.7

**C11H8ClFO (±0.6 kcal/mol)**

Fc1ccc(-c2ccc(CCl)o2)cc1: 0.0
C=C/C=C(\Cl)C(=O)c1ccc(F)cc1: 15.5
C=C/C=C(\F)C(=O)c1ccc(Cl)cc1: 16.0

**C9H12F3N3OS (±0.7 kcal/mol)**

CC[C@](CC(N)=O)(CC(F)F)c1nc(F)ns1: 0.0
COc1nc(N)c(C(F)(F)F)c(SC(C)C)n1: 0.8

**C10H19NO (±0.2 kcal/mol)**

NC[C@]12CCCC[C@@H]1OCCC2: 0.0
NC[C@]12CCCC[C@H]1OCCC2: 1.4

**C6H9BO2 (±0.19 kcal/mol)**

C#C[C@H]1CC[C@H]1B(O)O: 0.0
C#C[C@H]1CC[C@@H]1B(O)O: 0.9

**C17H26N2O3 (±0.3 kcal/mol)**

COC(=O)[C@H](C)c1cc(C)ccc1NC[C@H]1CCNOCC1: 0.0
COC(=O)[C@H](C)c1cc(C)ccc1NC[C@@H]1CCNOCC1: 1.3